**Bond lengths and angles of c1ccc(NC[C@H]2CCCC[C@H]2OC[C@@H]2CCCCS2)cc1 (computed, isolated molecules, atoms numbered as in the SMILES, hydrogens last)**

| bond | length (Å) |
| --- | --- |
| C1:C2 | 1.396 |
| C2:C3 | 1.383 |
| C3:C4 | 1.406 |
| C4-N5 | 1.387 |
| N5-C6 | 1.446 |
| C6-C7 | 1.528 |
| C7-C8 | 1.528 |
| C8-C9 | 1.525 |
| C9-C10 | 1.525 |
| C10-C11 | 1.525 |
| C11-C12 | 1.524 |
| C12-O13 | 1.424 |
| O13-C14 | 1.415 |
| C14-C15 | 1.520 |
| C15-C16 | 1.529 |
| C16-C17 | 1.536 |
| C17-C18 | 1.523 |
| C18-C19 | 1.526 |
| C19-S20 | 1.826 |
| C4:C21 | 1.399 |
| C21:C22 | 1.394 |
| C22:C1 | 1.387 |
| C12-C7 | 1.526 |
| S20-C15 | 1.816 |
| C1-H23 | 1.080 |
| C2-H24 | 1.082 |
| C3-H25 | 1.082 |
| N5-H26 | 1.011 |
| C6-H27 | 1.093 |
| C6-H28 | 1.102 |
| C7-H29 | 1.096 |
| C8-H30 | 1.092 |
| C8-H31 | 1.090 |
| C9-H32 | 1.091 |
| C9-H33 | 1.095 |
| C10-H34 | 1.092 |
| C10-H35 | 1.091 |
| C11-H36 | 1.094 |
| C11-H37 | 1.092 |
| C12-H38 | 1.099 |
| C14-H39 | 1.093 |
| C14-H40 | 1.095 |
| C15-H41 | 1.092 |
| C16-H42 | 1.094 |
| C16-H43 | 1.091 |
| C17-H44 | 1.091 |
| C17-H45 | 1.090 |
| C18-H46 | 1.091 |
| C18-H47 | 1.092 |
| C19-H48 | 1.090 |
| C19-H49 | 1.088 |
| C21-H50 | 1.080 |
| C22-H51 | 1.082 |

| angle | value (degrees) |
| --- | --- |
| C2-C1-C22 | 118.8 |
| C1-C2-C3 | 120.7 |
| C2-C3-C4 | 120.8 |
| C3-C4-N5 | 118.8 |
| C3-C4-C21 | 118.3 |
| N5-C4-C21 | 122.9 |
| C4-N5-C6 | 119.5 |
| N5-C6-C7 | 113.0 |
| C6-C7-C8 | 113.2 |
| C6-C7-C12 | 112.8 |
| C8-C7-C12 | 111.3 |
| C7-C8-C9 | 111.1 |
| C8-C9-C10 | 110.8 |
| C9-C10-C11 | 110.7 |